Calculated conformers (gas phase, atoms numbered as in the SMILES, hydrogens last, ±0.1 kcal/mol)

NC[C@H](CCl)[C@H]1CO1:

conformer: shape | energy above the lowest (kcal/mol)
1: H9-N1-C2-C3 -87°; N1-C2-C3-C4 51°; C2-C3-C4-Cl5 56°; C2-C3-C6-C7 -147° | 0.00
2: H9-N1-C2-C3 171°; N1-C2-C3-C4 -64°; C2-C3-C4-Cl5 172°; C2-C3-C6-C7 -139° | 0.06
3: H9-N1-C2-C3 -78°; N1-C2-C3-C4 -62°; C2-C3-C4-Cl5 -66°; C2-C3-C6-C7 -146° | 0.08
4: H9-N1-C2-C3 -55°; N1-C2-C3-C4 -163°; C2-C3-C4-Cl5 177°; C2-C3-C6-C7 -139°; hydrogen bond N1-H···O8 2.24 Å | 0.75
5: H9-N1-C2-C3 63°; N1-C2-C3-C4 -174°; C2-C3-C4-Cl5 174°; C2-C3-C6-C7 -145° | 0.77

NC[C@H](CCl)[C@@H]1CO1:

1: H9-N1-C2-C3 -83°; N1-C2-C3-C4 52°; C2-C3-C4-Cl5 57°; C2-C3-C6-C7 -98° | 0.00
2: H9-N1-C2-C3 174°; N1-C2-C3-C4 -169°; C2-C3-C4-Cl5 -61°; C2-C3-C6-C7 -96° | 0.69
3: H9-N1-C2-C3 63°; N1-C2-C3-C4 -175°; C2-C3-C4-Cl5 66°; C2-C3-C6-C7 -99° | 1.25
4: H9-N1-C2-C3 -159°; N1-C2-C3-C4 -53°; C2-C3-C4-Cl5 -57°; C2-C3-C6-C7 35° | 1.38
5: H9-N1-C2-C3 61°; N1-C2-C3-C4 -165°; C2-C3-C4-Cl5 176°; C2-C3-C6-C7 50°; hydrogen bond N1-H···O8 2.24 Å | 1.77

CN[C@]1(CO)CC[C@](C)(P(C)C)CC[C@H]1CCc1ncn[nH]1:

1: C1-N2-C3-C4 64°; N2-C3-C4-O5 59°; C3-C4-O5-H29 74°; C7-C8-P10-C11 -83°; C14-C15-C16-C17 -67°; hydrogen bond O5-H···N19 2.02 Å | 0.00
2: C1-N2-C3-C4 58°; N2-C3-C4-O5 67°; C3-C4-O5-H29 -79°; C7-C8-P10-C11 160°; C14-C15-C16-C17 -65°; hydrogen bond N22-H···O5 2.00 Å | 1.13
3: C1-N2-C3-C4 -170°; N2-C3-C4-O5 41°; C3-C4-O5-H29 -29°; C7-C8-P10-C11 -178°; C14-C15-C16-C17 44°; hydrogen bond O5-H···N2 1.94 Å; hydrogen bond N22-H···O5 2.14 Å | 1.29
4: C1-N2-C3-C4 -58°; N2-C3-C4-O5 82°; C3-C4-O5-H29 -160°; C7-C8-P10-C11 59°; C14-C15-C16-C17 -64°; hydrogen bond N22-H···O5 1.96 Å | 3.45
5: C1-N2-C3-C4 59°; N2-C3-C4-O5 64°; C3-C4-O5-H29 -78°; C7-C8-P10-C11 -84°; C14-C15-C16-C17 -49° | 4.57

CN[C@]1(CO)CC[C@](C)(P(C)C)CC[C@@H]1CCc1ncn[nH]1:

1: C1-N2-C3-C4 75°; N2-C3-C4-O5 44°; C3-C4-O5-H29 -33°; C7-C8-P10-C11 175°; C14-C15-C16-C17 86°; hydrogen bond O5-H···N2 2.10 Å; hydrogen bond N22-H···O5 1.93 Å | 0.00
2: C1-N2-C3-C4 75°; N2-C3-C4-O5 -67°; C3-C4-O5-H29 164°; C7-C8-P10-C11 59°; C14-C15-C16-C17 163°; hydrogen bond N22-H···N2 1.87 Å | 5.44
3: C1-N2-C3-C4 -179°; N2-C3-C4-O5 58°; C3-C4-O5-H29 -150°; C7-C8-P10-C11 162°; C14-C15-C16-C17 75°; hydrogen bond N22-H···O5 1.90 Å | 6.01
4: C1-N2-C3-C4 59°; N2-C3-C4-O5 48°; C3-C4-O5-H29 -26°; C7-C8-P10-C11 -166°; C14-C15-C16-C17 48°; hydrogen bond O5-H···N2 2.08 Å | 6.39
5: C1-N2-C3-C4 50°; N2-C3-C4-O5 48°; C3-C4-O5-H29 159°; C7-C8-P10-C11 -166°; C14-C15-C16-C17 152°; hydrogen bond N22-H···O5 2.26 Å | 6.41

CN[C@]1(CO)CC[C@@](C)(P(C)C)CC[C@H]1CCc1ncn[nH]1:

1: C1-N2-C3-C4 178°; N2-C3-C4-O5 52°; C3-C4-O5-H29 -36°; C7-C8-P10-C11 179°; C14-C15-C16-C17 -61°; hydrogen bond O5-H···N2 2.15 Å | 0.00
2: C1-N2-C3-C4 -7°; N2-C3-C4-O5 -73°; C3-C4-O5-H29 179°; C7-C8-P10-C11 -174°; C14-C15-C16-C17 -85°; hydrogen bond N22-H···N2 1.92 Å | 0.08
3: C1-N2-C3-C4 178°; N2-C3-C4-O5 53°; C3-C4-O5-H29 -37°; C7-C8-P10-C11 66°; C14-C15-C16-C17 -74°; hydrogen bond O5-H···N2 2.17 Å | 0.32
4: C1-N2-C3-C4 -172°; N2-C3-C4-O5 64°; C3-C4-O5-H29 -153°; C7-C8-P10-C11 -62°; C14-C15-C16-C17 -69°; hydrogen bond N2-H···O5 2.27 Å; hydrogen bond N22-H···O5 2.01 Å | 1.63
5: C1-N2-C3-C4 72°; N2-C3-C4-O5 36°; C3-C4-O5-H29 -23°; C7-C8-P10-C11 84°; C14-C15-C16-C17 -163°; hydrogen bond O5-H···N2 1.99 Å | 1.98

O/N=C/O/N=C/c1cnnc2ccccc12:

1: H17-O1-N2-C3 -180°; N2-C3-O4-N5 180°; C3-O4-N5-C6 180°; N5-C6-C7-C8 180° | 0.00
2: H17-O1-N2-C3 -180°; N2-C3-O4-N5 2°; C3-O4-N5-C6 -178°; N5-C6-C7-C8 179° | 0.37
3: H17-O1-N2-C3 180°; N2-C3-O4-N5 -179°; C3-O4-N5-C6 -180°; N5-C6-C7-C8 -1° | 1.05